# Calculated enthalpies of isomers (isolated molecules, 298.15 K)

## C17H19ClN2O3 (±0.3 kcal/mol)

isomer: ΔH relative to the lowest isomer listed (kcal/mol)
NC[C@H](c1ccc(CCO)cc1Cl)[C@@H](O)C(=O)c1ccccn1: 0.2
NC[C@H](c1ccc(CCO)cc1Cl)[C@H](O)C(=O)c1ccccn1: 0.0

## C9H14S2 (±0.2 kcal/mol)

C1C[C@H]2[C@H]3CC[C@H]3SC[C@H]2S1: 0.0
C1C[C@H]2[C@H]3CC[C@@H]3SC[C@H]2S1: 1.5
C1C[C@H]2[C@@H]3CC[C@H]3SC[C@H]2S1: 1.7
C1C[C@H]2[C@H]3CC[C@@H]3SC[C@@H]2S1: 9.1

## C10H13O2P (±0.2 kcal/mol)

COc1ccc([P@H]C[C@H]2CO2)cc1: 0.0
COc1ccc([P@H]C[C@@H]2CO2)cc1: 0.4

## C13H24N6O4S (±0.3 kcal/mol)

COC(=O)[C@H]1NNC[C@@H]1N(CN)[C@]1(C#N)CCCC[C@H]1S(N)(=O)=O: 0.5
COC(=O)[C@H]1NNC[C@H]1N(CN)[C@]1(C#N)CCCC[C@@H]1S(N)(=O)=O: 3.3
COC(=O)[C@H]1NNC[C@H]1N(CN)[C@@]1(C#N)CCCC[C@@H]1S(N)(=O)=O: 5.8
COC(=O)[C@H]1NNC[C@@H]1N(CN)[C@]1(C#N)CCCC[C@@H]1S(N)(=O)=O: 0.0

## C8H13NO2 (±0.5 kcal/mol)

C=CCC/C(=N/C)C(=O)OC: 5.5
CC(=O)C/C=C/[C@H](C=O)CN: 0.0
COCc1ccc(N(C)C)o1: 15.1

## C9H11NO3 (±0.2 kcal/mol)

C=C[C@H](OC/C=C/C#CC)[N+](=O)[O-]: 2.3
C=C[C@H](OC/C=C\C#CC)[N+](=O)[O-]: 0.0

## C8H10N6O2S (±0.7 kcal/mol)

CN(CS(N)(=O)=O)c1nnc2cccnc2n1: 27.8
NCn1nnc(NS(=O)(=O)c2ccccc2)n1: 37.8
CS(=O)(=O)c1cnnc(CCc2cn[nH]n2)n1: 57.7
NC(=O)n1ccnc1Sc1nnc(CCO)[nH]1: 0.0

## C7H8ClN5O (±0.2 kcal/mol)

N#C[C@H]([C@H]1CCCO1)n1nnc(Cl)n1: 0.0
N#C[C@H]([C@@H]1CCCO1)n1nnc(Cl)n1: 0.2